## Tautomers, calculated (gas phase, 298.15 K, ±2 kJ/mol)

tautomer A: tautomer B; ΔH (A to B) (kJ/mol); ΔG (A to B) (kJ/mol)
O=NCC1NCCS1: ON=CC1NCCS1; -61.0; -60.8
CC=c1ccc2c(c1)N=C(OC)N=2: C=Cc1ccc2nc(OC)[nH]c2c1; -72.4; -72.3
C=Cc1ccc2[nH]c(OC)nc2c1: C=Cc1ccc2nc(OC)[nH]c2c1; -0.5; -0.7
OC(O)=CC=CCF: O=C(O)CC=CCF; -82.0; -81.8
CC(=O)C1N=c2ccc(Br)cc2=N1: CC(=O)c1nc2ccc(Br)cc2[nH]1; -154.8; -153.6
C=C(O)C1N=c2ccc(Br)cc2=N1: CC(=O)c1nc2ccc(Br)cc2[nH]1; -197.8; -200.8
CC(=O)c1nc2cc(Br)ccc2[nH]1: CC(=O)c1nc2ccc(Br)cc2[nH]1; -0.6; -0.5
CC(O)=C1N=c2ccc(Br)cc2=N1: CC(=O)c1nc2ccc(Br)cc2[nH]1; -93.2; -95.6